Computed enthalpies of isomers (gas phase, 298.15 K)

**C3H9BO3Si (±0.18 kcal/mol)**

isomer: ΔH relative to the lowest isomer listed (kcal/mol)
OB(O)/C=C/OC[SiH3]: 0.0
OB(O)/C=C\OC[SiH3]: 0.3

**C9H12N2O4 (±0.2 kcal/mol)**

COC(=O)[C@@H](O)[C@@H](NO)c1cccnc1: 0.0
COC(=O)[C@@H](O)[C@H](NO)c1cccnc1: 0.1

**C5H10N2O (±0.4 kcal/mol)**

C=C(C)NC(=O)NC: 0.0
NC(=O)NC1CCC1: 2.3
C[C@@H]1NC(=O)[C@H]1CN: 8.6
C=C[C@@H](N)C(=O)NC: 9.5
CNC(=O)NC1CC1: 11.0
CN(C)C1=NCCO1: 18.0
CN(C)[C@@H]1CC(=O)N1: 20.0
CN(C)[C@@H]1CNC1=O: 24.3

**C4H8N6O (±0.2 kcal/mol)**

CN(C)c1nnn(/C=N\O)n1: 0.0
CN(C)c1nnn(/C=N/O)n1: 0.3

**C11H18S (±0.2 kcal/mol)**

C#C[C@@H]1C[C@H](C(C)(C)C)[C@H]1SC: 0.0
C#C[C@@H]1C[C@@H](C(C)(C)C)[C@@H]1SC: 2.0
C#C[C@@H]1C[C@@H](C(C)(C)C)[C@H]1SC: 3.9
C#C[C@@H]1C[C@H](C(C)(C)C)[C@@H]1SC: 4.8

**C14H16F2O6S (±0.3 kcal/mol)**

COC(=O)[C@@H](c1c(F)cc([C@@H](C)CC(=O)O)cc1F)S(C)(=O)=O: 0.0
COC(=O)[C@@H](c1c(F)cc([C@H](C)CC(=O)O)cc1F)S(C)(=O)=O: 0.7

**C9H10N2O2 (±0.6 kcal/mol)**

COC(=O)[C@@H]1CCc2ccnnc21: 0.0
CC(=O)Nc1cccc(/C=N/O)c1: 3.6
O=[N+]([O-])[C@@H]1CNc2ccccc2C1: 36.9
C#Cc1c(OCCC=O)cnn1C: 56.0
C#Cc1cc(N)c(NO)cc1OC: 64.1

**C6H5N3O2S (±0.5 kcal/mol)**

N#Cc1cc(S(N)(=O)=O)ccn1: 0.0
CS(=O)(=O)c1ccc(C#N)nn1: 31.8
NS(=O)(=O)C#Cc1cccnn1: 61.3
C#Cc1c(CN)nsc1[N+](=O)[O-]: 96.5